Calculated electron affinities of radicals (isolated molecules, 298.15 K, ±2 kJ/mol):

| radical | anion | electron affinity (kJ/mol) |
| --- | --- | --- |
| CN(C)CC([NH])O | CN(C)CC([NH-])O | 132 |
| [CH2]C(=O)N1CCN(C(N)=O)CC1 | [CH2-]C(=O)N1CCN(C(N)=O)CC1 | 184 |
| CS(=O)(=O)[CH]NC(=O)c1cccc(C#N)c1 | CS(=O)(=O)[CH-]NC(=O)c1cccc(C#N)c1 | 229 |
| CC(C)(C)C(O)=CC(=O)[CH][Si](C)(C)C | CC(C)(C)C(O)=CC(=O)[CH-][Si](C)(C)C | 249 |
| [CH2]S(=O)(=O)CNC(=O)c1cccc(C#N)c1 | [CH2-]S(=O)(=O)CNC(=O)c1cccc(C#N)c1 | 273 |
| CC(=O)N1CCN(C([NH])=O)CC1 | CC(=O)N1CCN(C([NH-])=O)CC1 | 284 |
| CC(C)(C)C([O])=CC(=O)C[Si](C)(C)C | CC(C)(C)C([O-])=CC(=O)C[Si](C)(C)C | 290 |
| O=C([CH]P(=O)(O)O)OCC1CC1 | O=C([CH-]P(=O)(O)O)OCC1CC1 | 305 |
| CS(=O)(=O)C[N]C(=O)c1cccc(C#N)c1 | CS(=O)(=O)C[N-]C(=O)c1cccc(C#N)c1 | 394 |
| [O]P(=O)(O)CC(=O)OCC1CC1 | O=C(CP(=O)([O-])O)OCC1CC1 | 432 |